Computed reaction enthalpies from bond strengths (isolated molecules, 298.15 K, bond dissociation enthalpies in kJ/mol, from a machine-learned potential, ±2 kJ/mol)

NC(=O)c1ccnc(C=O)c1 + CCl (chloromethane) → C (methane) + NC(=O)c1cc(Cl)nc(C=O)c1; broken H-C in NC(=O)c1ccnc(C=O)c1 455, C-Cl in CCl (chloromethane) 350; formed H-C in C (methane) 438, C-Cl in NC(=O)c1cc(Cl)nc(C=O)c1 389; ΔH 805 - 827 = -22 kJ/mol

CC(C)(C)CCCCC[N+](=O)[O-] + C (methane) → CC (ethane) + CC(C)CCCCC[N+](=O)[O-]; broken C-C in CC(C)(C)CCCCC[N+](=O)[O-] 364, C-H in C (methane) 438; formed C-C in CC (ethane) 377, C-H in CC(C)CCCCC[N+](=O)[O-] 406; ΔH 802 - 783 = 19 kJ/mol